Proton affinity by substituent, calculated (gas phase, 298.15 K, ±0.02 eV)

substituent,molecule,product,proton affinity (eV)
cyano,N#CC(N)CC(F)(F)F,N#CC([NH3+])CC(F)(F)F,8.571
methylsulfonyl,CS(=O)(=O)C(N)CC(F)(F)F,CS(=O)(=O)C([NH3+])CC(F)(F)F,8.853
fluoromethyl,NC(CF)CC(F)(F)F,[NH3+]C(CF)CC(F)(F)F,9.160
H,NCCC(F)(F)F,[NH3+]CCC(F)(F)F,9.194
methyl,CC(N)CC(F)(F)F,CC([NH3+])CC(F)(F)F,9.312
ethyl,CCC(N)CC(F)(F)F,CCC([NH3+])CC(F)(F)F,9.387
dimethylphosphino,CP(C)C(N)CC(F)(F)F,CP(C)C([NH3+])CC(F)(F)F,9.404